Computed enthalpies of isomers (isolated molecules, 298.15 K)

**C13H14ClN7O (±1.3 kJ/mol)**

| isomer | relative enthalpy (kJ/mol) |
| --- | --- |
| O[C@@H](c1cnncn1)[C@H]1NCC[C@@H]1/C(Cl)=N/c1cnccn1 | 0 |
| O[C@@H](c1cnncn1)[C@@H]1NCC[C@H]1/C(Cl)=N\c1cnccn1 | 4 |
| O[C@@H](c1cnncn1)[C@@H]1NCC[C@@H]1/C(Cl)=N/c1cnccn1 | 11 |
| O[C@@H](c1cnncn1)[C@@H]1NCC[C@@H]1/C(Cl)=N\c1cnccn1 | 24 |

**C6H11NO2S (±0.8 kJ/mol)**

| isomer | relative enthalpy (kJ/mol) |
| --- | --- |
| O=[N+]([O-])[C@H]1CC[C@H](S)CC1 | 0 |
| O=[N+]([O-])[C@H]1CC[C@@H](S)CC1 | 4 |

**C11H17NO (±2 kJ/mol)**

| isomer | relative enthalpy (kJ/mol) |
| --- | --- |
| CCC[C@@H](CO)c1ccc(N)cc1 | 0 |
| Cc1ccc(C[C@@H](CN)CO)cc1 | 11 |
| Cc1ccc([C@@H](CN)CCO)cc1 | 19 |
| NC[C@@H](CCO)Cc1ccccc1 | 24 |
| NC[C@@H](CO)CCc1ccccc1 | 27 |
| CC(C)COCc1ccc(N)cc1 | 33 |
| COC[C@@H](CN)c1ccc(C)cc1 | 61 |
| CO[C@@H](CN)CCc1ccccc1 | 65 |
| CN(C)C[C@@H](CO)c1ccccc1 | 65 |
| COCC[C@@H](CN)c1ccccc1 | 66 |
| Cc1ccc(COCN(C)C)cc1 | 89 |
| NC[C@@H](CC1CCC1)c1ccco1 | 151 |

**C10H19NO2 (±1 kJ/mol)**

| isomer | relative enthalpy (kJ/mol) |
| --- | --- |
| OCC[C@@H]1OCCC[C@@H]2NCC[C@H]21 | 0 |
| OCC[C@@H]1OCCC[C@H]2NCC[C@@H]12 | 1 |
| OCC[C@@H]1OCCC[C@@H]2NCC[C@@H]21 | 8 |
| OCC[C@@H]1OCCC[C@H]2NCC[C@H]12 | 13 |

**C6H6N2O2 (±1.9 kJ/mol)**

| isomer | relative enthalpy (kJ/mol) |
| --- | --- |
| CC(=O)O[C@@H](C#N)CC#N | 0 |
| CC(=O)[C@@](O)(C#N)CC#N | 35 |
| CC(=O)NCC(=C=O)C#N | 40 |
| N#CCC(=O)C[C@@H](O)C#N | 42 |
| N#CC/N=C/C=C/C(=O)O | 45 |
| N#CCCC(=O)[C@@H](O)C#N | 45 |
| N#CC[C@@](O)(C#N)CC=O | 52 |
| CC(=O)NC(=C=O)CC#N | 54 |
| COC(=O)/N=C/C=C/C#N | 65 |
| N#CC/C=C/C=C/[N+](=O)[O-] | 336 |
| CC#C/N=C/C=C/[N+](=O)[O-] | 490 |
| C#CC/C=C/C=N/[N+](=O)[O-] | 530 |

**C10H17NO (±0.9 kJ/mol)**

| isomer | relative enthalpy (kJ/mol) |
| --- | --- |
| CC(=O)N[C@@H]1CC[C@H]1C1CCC1 | 0 |
| CC(=O)N[C@@H]1CC[C@@H]1C1CCC1 | 4 |

**C8H13F3N2OS (±1 kJ/mol)**

| isomer | relative enthalpy (kJ/mol) |
| --- | --- |
| CC(=O)N[C@@]1(N)CSCC[C@@H]1C(F)(F)F | 0 |
| CC(=O)N[C@@]1(N)CSCC[C@H]1C(F)(F)F | 2 |

**C5H4BrNO2 (±1.7 kJ/mol)**

| isomer | relative enthalpy (kJ/mol) |
| --- | --- |
| N#C[C@@H]1C[C@@H](Br)C(=O)O1 | 0 |
| N#C/C(O)=C/C(=O)CBr | 41 |
| CC(=O)c1cc(Br)on1 | 131 |